## Computed vibrations (isolated molecules, harmonic)

### O=C(CS)OC(=O)Cc1ccc(C(F)(F)F)cc1, C11H9F3O3S

Vibrational wavenumbers, cm⁻¹: 4, 28, 32, 47, 59, 69, 88, 115, 158, 181, 213, 219, 252, 287, 331, 359, 398, 405, 417, 437, 502, 520, 584, 593, 602, 612, 644, 693, 707, 742, 762, 784, 791, 837, 850, 858, 874, 934, 976, 986, 993, 1023, 1039, 1091, 1123, 1132, 1162, 1179, 1207, 1209, 1228, 1236, 1270, 1293, 1322, 1342, 1358, 1359, 1450, 1465, 1467, 1561, 1631, 1670, 1816, 1849, 2708, 3084, 3097, 3141, 3168, 3173, 3194, 3209, 3215
Zero-point energy: 5.047 eV
Entropy at 298.15 K (vibrations below 60 cm^-1 counted as 60): 563.8 J/(mol K)
Rotational constants (GHz): 0.663, 0.235, 0.205

### CSCC(=O)O[C@@H](C)CCF, C7H13FO2S

Vibrational wavenumbers, cm⁻¹: 7, 39, 47, 76, 89, 135, 162, 171, 207, 224, 244, 284, 327, 412, 422, 473, 548, 601, 699, 736, 804, 816, 867, 874, 915, 969, 984, 990, 1018, 1026, 1082, 1146, 1155, 1161, 1176, 1255, 1263, 1290, 1318, 1350, 1366, 1401, 1416, 1423, 1434, 1457, 1468, 1474, 1488, 1498, 1508, 1526, 1782, 3044, 3046, 3050, 3068, 3083, 3094, 3106, 3126, 3128, 3138, 3143, 3152, 3153
Zero-point energy: 5.389 eV
Entropy at 298.15 K (vibrations below 60 cm^-1 counted as 60): 485.4 J/(mol K)
Rotational constants (GHz): 1.198, 0.642, 0.505

### CC#C[C@H]1C=C[C@@H]([Si](C)(C)C)C=C1, C12H18Si

Vibrational wavenumbers, cm⁻¹: 23, 31, 35, 79, 95, 127, 139, 150, 157, 165, 190, 195, 213, 252, 257, 279, 291, 389, 411, 479, 542, 552, 580, 615, 657, 678, 698, 699, 728, 746, 765, 803, 851, 863, 864, 875, 891, 918, 985, 988, 996, 1001, 1056, 1057, 1100, 1122, 1171, 1181, 1219, 1286, 1287, 1294, 1308, 1334, 1345, 1394, 1418, 1435, 1455, 1455, 1462, 1467, 1471, 1477, 1492, 1493, 1672, 1719, 2311, 3000, 3003, 3026, 3026, 3027, 3045, 3106, 3108, 3110, 3112, 3112, 3117, 3117, 3120, 3154, 3155, 3180, 3182
Zero-point energy: 7.094 eV
Entropy at 298.15 K (vibrations below 60 cm^-1 counted as 60): 542.5 J/(mol K)
Rotational constants (GHz): 1.004, 0.463, 0.406

### O=S(=O)(Nc1ccc(Cl)cc1)c1cnc2nscc2c1, C12H8ClN3O2S2

Vibrational wavenumbers, cm⁻¹: 14, 20, 34, 62, 96, 126, 147, 189, 224, 246, 256, 292, 324, 337, 354, 409, 419, 437, 454, 480, 507, 518, 534, 544, 573, 614, 627, 642, 643, 695, 701, 730, 766, 806, 819, 826, 835, 864, 882, 902, 911, 933, 959, 968, 980, 985, 1034, 1091, 1121, 1124, 1177, 1194, 1204, 1237, 1250, 1289, 1295, 1318, 1359, 1374, 1395, 1423, 1434, 1468, 1526, 1531, 1549, 1631, 1639, 1646, 3171, 3181, 3207, 3210, 3216, 3226, 3245, 3564
Zero-point energy: 5.146 eV
Entropy at 298.15 K (vibrations below 60 cm^-1 counted as 60): 544.3 J/(mol K)
Rotational constants (GHz): 0.296, 0.225, 0.146

### OCNN[C@@H]1CC[C@@H]2[C@@H]3CCC[C@H]3[C@@H](OC(F)(F)F)N[C@@H]21, C13H22F3N3O2

Vibrational wavenumbers, cm⁻¹: 16, 30, 39, 56, 67, 74, 82, 118, 127, 146, 161, 168, 182, 216, 239, 308, 314, 338, 372, 390, 396, 418, 445, 486, 538, 560, 577, 601, 622, 625, 640, 649, 689, 698, 738, 766, 777, 816, 825, 842, 864, 879, 912, 917, 927, 946, 964, 976, 983, 998, 1019, 1022, 1025, 1068, 1086, 1094, 1106, 1112, 1126, 1152, 1158, 1165, 1167, 1184, 1206, 1212, 1216, 1220, 1245, 1254, 1256, 1268, 1271, 1284, 1295, 1304, 1310, 1314, 1319, 1329, 1332, 1345, 1349, 1374, 1381, 1382, 1393, 1400, 1409, 1419, 1427, 1434, 1470, 1489, 1495, 1501, 1505, 1512, 1521, 1524, 1546, 2965, 3006, 3016, 3026, 3034, 3038, 3043, 3057, 3060, 3067, 3068, 3070, 3091, 3097, 3100, 3104, 3117, 3122, 3442, 3459, 3579, 3820
Zero-point energy: 9.974 eV
Entropy at 298.15 K (vibrations below 60 cm^-1 counted as 60): 607.2 J/(mol K)
Rotational constants (GHz): 0.364, 0.259, 0.165

### OCNN[C@@H]1CC[C@@H]2[C@@H]3CCC[C@H]3[C@@H](OC(F)(F)F)N[C@H]21, C13H22F3N3O2

Vibrational wavenumbers, cm⁻¹: 33, 42, 45, 65, 91, 96, 99, 127, 135, 176, 179, 194, 210, 226, 276, 319, 338, 366, 386, 401, 437, 472, 476, 527, 536, 558, 576, 579, 611, 624, 629, 674, 686, 704, 716, 722, 751, 778, 789, 838, 862, 867, 904, 911, 937, 950, 965, 973, 986, 996, 1014, 1016, 1029, 1050, 1080, 1097, 1111, 1117, 1143, 1151, 1164, 1173, 1176, 1185, 1204, 1212, 1215, 1225, 1245, 1261, 1269, 1275, 1279, 1298, 1302, 1308, 1315, 1318, 1324, 1331, 1332, 1349, 1359, 1367, 1393, 1402, 1407, 1415, 1420, 1431, 1439, 1450, 1483, 1492, 1494, 1495, 1505, 1509, 1515, 1523, 1529, 2999, 3013, 3021, 3027, 3036, 3046, 3053, 3058, 3060, 3063, 3071, 3095, 3096, 3098, 3106, 3117, 3122, 3123, 3494, 3517, 3566, 3635
Zero-point energy: 10.008 eV
Entropy at 298.15 K (vibrations below 60 cm^-1 counted as 60): 590.4 J/(mol K)
Rotational constants (GHz): 0.379, 0.233, 0.190